Calculated vibrations (gas phase, harmonic)

O=C(O)C[C@H]1C(=O)NC(=O)[C@H]1CF, C7H8FNO4:

Frequencies (harmonic, cm-1): 39, 46, 75, 122, 127, 144, 190, 241, 276, 315, 406, 418, 523, 530, 581, 628, 636, 640, 653, 674, 719, 787, 828, 875, 894, 946, 991, 1022, 1071, 1107, 1166, 1182, 1191, 1231, 1234, 1268, 1310, 1328, 1342, 1361, 1371, 1380, 1418, 1440, 1474, 1522, 1804, 1807, 1848, 3057, 3074, 3081, 3106, 3118, 3142, 3625, 3768
Zero-point energy: 414 kJ/mol
Entropy at 298.15 K (vibrations below 60 cm^-1 counted as 60): 454.9 J/(mol K)
Rotational constants (GHz): 1.241, 0.589, 0.491

O=C(O)C[C@H]1C(=O)NC(=O)[C@@H]1CF, C7H8FNO4:

Frequencies (harmonic, cm-1): 33, 50, 89, 93, 122, 153, 175, 248, 268, 314, 374, 434, 503, 533, 571, 599, 633, 635, 657, 662, 702, 770, 822, 873, 913, 952, 1014, 1060, 1077, 1125, 1160, 1175, 1198, 1229, 1254, 1264, 1309, 1328, 1337, 1355, 1378, 1396, 1426, 1434, 1462, 1525, 1801, 1810, 1846, 3048, 3060, 3072, 3087, 3119, 3138, 3626, 3768
Zero-point energy: 413 kJ/mol
Entropy at 298.15 K (vibrations below 60 cm^-1 counted as 60): 457.1 J/(mol K)
Rotational constants (GHz): 0.980, 0.680, 0.520

O=C(O)C[C@H]1C(=O)NC(=O)[C@@H]1Cc1ccccc1, C13H13NO4:

Frequencies (harmonic, cm-1): 26, 32, 47, 53, 75, 95, 124, 151, 172, 221, 249, 285, 338, 360, 412, 419, 479, 505, 530, 556, 580, 607, 629, 633, 635, 659, 660, 704, 714, 757, 776, 816, 831, 862, 870, 900, 927, 956, 990, 1000, 1008, 1019, 1047, 1050, 1078, 1106, 1143, 1163, 1174, 1183, 1199, 1200, 1233, 1248, 1260, 1297, 1322, 1326, 1336, 1352, 1359, 1375, 1379, 1390, 1433, 1459, 1488, 1497, 1533, 1632, 1654, 1799, 1810, 1843, 3043, 3044, 3065, 3074, 3104, 3111, 3167, 3168, 3187, 3196, 3209, 3626, 3770
Zero-point energy: 645 kJ/mol
Entropy at 298.15 K (vibrations below 60 cm^-1 counted as 60): 532.0 J/(mol K)
Rotational constants (GHz): 0.598, 0.324, 0.261